**Bonds broken and formed (calculated, isolated molecules, 298.15 K, bond dissociation enthalpies in kcal/mol, machine-learned potential, ±0.5 kcal/mol)**

CC(=O)OC1CCCC1Cl + hydrogen chloride (Cl) -> CC(=O)OC1C(Cl)CCC1Cl + hydrogen ([H][H])
Broken: C-H in CC(=O)OC1CCCC1Cl 97.6, Cl-H in hydrogen chloride (Cl) 103.0
Formed: C-Cl in CC(=O)OC1C(Cl)CCC1Cl 81.3, H-H in hydrogen ([H][H]) 104.1
ΔH = 200.6 - 185.4 = 15.2 kcal/mol

NC([SiH3])C(=O)O + hydrogen chloride (Cl) -> O=C(O)C([SiH3])Cl + ammonia (N)
Broken: C-N in NC([SiH3])C(=O)O 78.9, Cl-H in hydrogen chloride (Cl) 103.0
Formed: C-Cl in O=C(O)C([SiH3])Cl 73.2, N-H in ammonia (N) 107.2
ΔH = 181.9 - 180.4 = 1.5 kcal/mol

CN=C(CO)C(F)(F)F + methane (C) -> ethanol (CCO) + CN=CC(F)(F)F
Broken: C-C in CN=C(CO)C(F)(F)F 87.3, C-H in methane (C) 104.7
Formed: C-C in ethanol (CCO) 87.0, C-H in CN=CC(F)(F)F 99.4
ΔH = 192.0 - 186.4 = 5.6 kcal/mol

C=CC(COC)OC=N + water (O) -> methanol (CO) + C=CC(CO)OC=N
Broken: C-O in C=CC(COC)OC=N 83.1, O-H in water (O) 118.6
Formed: C-O in methanol (CO) 91.8, O-H in C=CC(CO)OC=N 106.9
ΔH = 201.7 - 198.7 = 3.0 kcal/mol